# Conformers, computed (gas phase, atoms numbered as in the SMILES, hydrogens last, machine-learned potential, ±0.4 kJ/mol)

## CCCC(=O)Nc1ccc(CN[C@@H]2CCCCCNC2)cc1

| conformer | shape | relative energy (kJ/mol) |
| --- | --- | --- |
| 1 | C1-C2-C3-C4 -175°; C2-C3-C4-O5 26°; C3-C4-N6-C7 -174°; C4-N6-C7-C8 176°; C9-C10-C11-N12 -138° | 0.0 |
| 2 | C1-C2-C3-C4 -178°; C2-C3-C4-O5 15°; C3-C4-N6-C7 -178°; C4-N6-C7-C8 -1°; C9-C10-C11-N12 116° | 2.6 |
| 3 | C1-C2-C3-C4 -177°; C2-C3-C4-O5 30°; C3-C4-N6-C7 -176°; C4-N6-C7-C8 -4°; C9-C10-C11-N12 133° | 4.1 |
| 4 | C1-C2-C3-C4 -57°; C2-C3-C4-O5 114°; C3-C4-N6-C7 177°; C4-N6-C7-C8 5°; C9-C10-C11-N12 150° | 5.7 |
| 5 | C1-C2-C3-C4 -58°; C2-C3-C4-O5 111°; C3-C4-N6-C7 178°; C4-N6-C7-C8 3°; C9-C10-C11-N12 133° | 5.8 |

## CCCC(=O)Nc1ccc([N+](=O)[O-])cc1

| conformer | shape | relative energy (kJ/mol) |
| --- | --- | --- |
| 1 | C1-C2-C3-C4 66°; C2-C3-C4-O5 37°; C3-C4-N6-C7 -177°; C4-N6-C7-C8 179°; C9-C10-N11-O12 179° | 0.0 |
| 2 | C1-C2-C3-C4 -180°; C2-C3-C4-O5 0°; C3-C4-N6-C7 180°; C4-N6-C7-C8 -180°; C9-C10-N11-O12 0° | 1.7 |